## Reaction enthalpies from bond strengths, computed (gas phase, 298.15 K, bond dissociation enthalpies in kJ/mol, ±2 kJ/mol)

N#CC=CCc1ccccc1 + water, O -> N#CC=CCO + benzene, c1ccccc1: ΔH 65.6 kJ/mol
  broken: C-C in N#CC=CCc1ccccc1 360.8, O-H in water, O 496.4
  formed: C-O in N#CC=CCO 320.6, C-H in benzene, c1ccccc1 471.0